**Enthalpies of homolysis, calculated (isolated molecules, 298.15 K, ±0.02 eV)**

**c1ccc(NCC2CC2)cc1**

bond	radicals formed	enthalpy of homolysis (eV)
C-H	[c]1ccc(NCC2CC2)cc1 + hydrogen atom, [H]	4.928
C-H	[c]1ccccc1NCC1CC1 + hydrogen atom, [H]	4.891
C-H	[c]1cccc(NCC2CC2)c1 + hydrogen atom, [H]	4.865
C-H	[CH]1CC1CNc1ccccc1 + hydrogen atom, [H]	4.725
C-H	c1ccc(NC[C]2CC2)cc1 + hydrogen atom, [H]	4.652
C-N	phenyl radical, [c]1ccccc1 + [NH]CC1CC1	4.364
C-C	[CH2]Nc1ccccc1 + [CH]1CC1	3.918
C-H	[CH](Nc1ccccc1)C1CC1 + hydrogen atom, [H]	3.913
N-H	c1ccc([N]CC2CC2)cc1 + hydrogen atom, [H]	3.843
C-N	[NH]c1ccccc1 + [CH2]C1CC1	3.074

**CSC(C)CCC=O**

bond	radicals formed	enthalpy of homolysis (eV)
C-H	[CH2]C(CCC=O)SC + hydrogen atom, [H]	4.392
C-H	CSC(C)[CH]CC=O + hydrogen atom, [H]	4.264
C-H	[CH2]SC(C)CCC=O + hydrogen atom, [H]	4.058
C-H	CS[C](C)CCC=O + hydrogen atom, [H]	4.027
C-H	CSC(C)C[CH]C=O + hydrogen atom, [H]	3.952
C-H	CSC(C)CC[C]=O + hydrogen atom, [H]	3.890
C-C	[CH2]CC(C)SC + formyl radical, [CH]=O	3.671
C-C	CS[CH]CCC=O + methyl radical, [CH3]	3.592
C-C	C[CH]SC + [CH2]CC=O	3.586
C-C	[CH2]C(C)SC + [CH2]C=O	3.577
C-S	methyl radical, [CH3] + CC([S])CCC=O	3.191
C-S	C[S] + C[CH]CCC=O	3.145

**O=C(O)CCC(=O)O**

bond	radicals formed	enthalpy of homolysis (eV)
O-H	[O]C(=O)CCC(=O)O + hydrogen atom, [H]	4.800
C-O	O=[C]CCC(=O)O + hydroxyl radical, [OH]	4.783
C-H	O=C(O)[CH]CC(=O)O + hydrogen atom, [H]	4.149
C-C	O=[C]O + [CH2]CC(=O)O	4.065
C-C	[CH2]C(=O)O + [CH2]C(=O)O	3.618

**Cc1cnccc1[N+](=O)[O-]**

bond	radicals formed	enthalpy of homolysis (eV)
C-H	Cc1cnc[c]c1[N+](=O)[O-] + hydrogen atom, [H]	5.019
C-H	Cc1cn[c]cc1[N+](=O)[O-] + hydrogen atom, [H]	4.715
C-H	Cc1[c]nccc1[N+](=O)[O-] + hydrogen atom, [H]	4.675
C-C	methyl radical, [CH3] + O=[N+]([O-])c1[c]cncc1	4.589
C-H	[CH2]c1cnccc1[N+](=O)[O-] + hydrogen atom, [H]	3.926
C-N	Cc1[c]ccnc1 + O=[N+][O-]	2.994

**NC(=O)CC(=O)c1cccc(-c2ccccc2)c1**

bond	radicals formed	enthalpy of homolysis (eV)
C-C	NC(=O)CC(=O)c1c[c]ccc1 + phenyl radical, [c]1ccccc1	5.149
N-H	[NH]C(=O)CC(=O)c1cccc(-c2ccccc2)c1 + hydrogen atom, [H]	4.988
C-H	NC(=O)CC(=O)c1cccc(-c2[c]cccc2)c1 + hydrogen atom, [H]	4.912
C-H	NC(=O)CC(=O)c1cccc(-c2cc[c]cc2)c1 + hydrogen atom, [H]	4.899
C-H	NC(=O)CC(=O)c1[c]ccc(-c2ccccc2)c1 + hydrogen atom, [H]	4.894
C-H	NC(=O)CC(=O)c1cccc(-c2c[c]ccc2)c1 + hydrogen atom, [H]	4.891
C-H	NC(=O)CC(=O)c1c[c]cc(-c2ccccc2)c1 + hydrogen atom, [H]	4.888
C-H	NC(=O)CC(=O)c1cc[c]c(-c2ccccc2)c1 + hydrogen atom, [H]	4.879
C-H	NC(=O)CC(=O)c1[c]c(-c2ccccc2)ccc1 + hydrogen atom, [H]	4.867
C-N	amino radical, [NH2] + O=[C]CC(=O)c1cccc(-c2ccccc2)c1	4.417
C-C	NC(=O)C[C]=O + [c]1cccc(-c2ccccc2)c1	4.336
C-H	NC(=O)[CH]C(=O)c1cccc(-c2ccccc2)c1 + hydrogen atom, [H]	3.981
C-C	N[C]=O + [CH2]C(=O)c1cccc(-c2ccccc2)c1	3.600
C-C	[CH2]C(N)=O + O=[C]c1cccc(-c2ccccc2)c1	3.565